Acidities of O=C1CCC(O)CC1F (calculated, isolated molecules, 298.15 K, ±2 kJ/mol)

{"ion_formed": "O=C1[CH-]CC(O)CC1F", "atom": "C", "deprotonation_enthalpy_kj_per_mol": 1494.1}
{"ion_formed": "O=C1CCC([O-])CC1F", "atom": "O", "deprotonation_enthalpy_kj_per_mol": 1500.1}
{"ion_formed": "O=C1CCC(O)C[C-]1F", "atom": "C", "deprotonation_enthalpy_kj_per_mol": 1510.9}